## Enthalpies of homolysis of CC(=O)CC1C=CC2=CC=CC21, calculated (gas phase, 298.15 K, ±2 kJ/mol)

bond: radicals formed | enthalpy of homolysis (kJ/mol)
C-H: CC(=O)CC1C=CC2=CC=[C]C21 + hydrogen atom ([H]) | 484
C-H: CC(=O)CC1C=CC2=[C]C=CC21 + hydrogen atom ([H]) | 482
C-H: CC(=O)CC1C=[C]C2=CC=CC21 + hydrogen atom ([H]) | 479
C-H: CC(=O)CC1C=CC2=C[C]=CC21 + hydrogen atom ([H]) | 479
C-H: CC(=O)CC1[C]=CC2=CC=CC21 + hydrogen atom ([H]) | 476
C-H: [CH2]C(=O)CC1C=CC2=CC=CC21 + hydrogen atom ([H]) | 404
C-H: CC(=O)[CH]C1C=CC2=CC=CC21 + hydrogen atom ([H]) | 389
C-C: acetyl radical (C[C]=O) + [CH2]C1C=CC2=CC=CC21 | 357
C-C: methyl radical ([CH3]) + O=[C]CC1C=CC2=CC=CC21 | 355
C-H: CC(=O)C[C]1C=CC2=CC=CC12 + hydrogen atom ([H]) | 336
C-H: CC(=O)CC1C=CC2=CC=C[C]21 + hydrogen atom ([H]) | 310
C-C: [CH2]C(C)=O + [CH]1C=CC2=CC=CC12 | 277